Calculated conformers (isolated molecules, atoms numbered as in the SMILES, hydrogens last, machine-learned potential, ±0.1 kcal/mol)

**C#CCC(=O)/C=C\c1ccc([N+](=O)[O-])cc1**

conformer	shape	ΔE (kcal/mol)
1	C2-C3-C4-O5 124°; C3-C4-C6-C7 -159°; C6-C7-C8-C9 -33°; C10-C11-N12-O13 1°	0.00
2	C2-C3-C4-O5 -131°; C3-C4-C6-C7 -173°; C6-C7-C8-C9 -144°; C10-C11-N12-O13 180°	0.00
3	C2-C3-C4-O5 135°; C3-C4-C6-C7 -176°; C6-C7-C8-C9 40°; C10-C11-N12-O13 3°	0.30
4	C2-C3-C4-O5 -130°; C3-C4-C6-C7 -173°; C6-C7-C8-C9 96°; C10-C11-N12-O13 179°	1.18

**C#CCC(=O)/C=C\c1ccco1**

conformer	shape	ΔE (kcal/mol)
1	C2-C3-C4-O5 -138°; C3-C4-C6-C7 177°; C6-C7-C8-C9 0°	0.00
2	C2-C3-C4-O5 152°; C3-C4-C6-C7 -40°; C6-C7-C8-C9 166°	2.98
3	C2-C3-C4-O5 114°; C3-C4-C6-C7 -73°; C6-C7-C8-C9 174°	3.62
4	C2-C3-C4-O5 -31°; C3-C4-C6-C7 -62°; C6-C7-C8-C9 171°	3.68
5	C2-C3-C4-O5 136°; C3-C4-C6-C7 -60°; C6-C7-C8-C9 174°	3.86

**C#CC/C=C/C(=O)CC(=O)OC**

conformer	shape	ΔE (kcal/mol)
1	C2-C3-C4-C5 0°; C4-C5-C6-O7 174°; C5-C6-C8-C9 -63°; C6-C8-C9-O10 117°; C8-C9-O11-C12 179°	0.00
2	C2-C3-C4-C5 -1°; C4-C5-C6-O7 -3°; C5-C6-C8-C9 -54°; C6-C8-C9-O10 109°; C8-C9-O11-C12 178°	0.59
3	C2-C3-C4-C5 -1°; C4-C5-C6-O7 178°; C5-C6-C8-C9 -180°; C6-C8-C9-O10 -97°; C8-C9-O11-C12 -175°	0.74
4	C2-C3-C4-C5 -2°; C4-C5-C6-O7 3°; C5-C6-C8-C9 -69°; C6-C8-C9-O10 11°; C8-C9-O11-C12 -180°	0.89

**C#CC/C=C\C(=O)CC(=O)OC**

conformer	shape	ΔE (kcal/mol)
1	C2-C3-C4-C5 -174°; C4-C5-C6-O7 -5°; C5-C6-C8-C9 -53°; C6-C8-C9-O10 96°; C8-C9-O11-C12 177°	0.00
2	C2-C3-C4-C5 -158°; C4-C5-C6-O7 -15°; C5-C6-C8-C9 -51°; C6-C8-C9-O10 107°; C8-C9-O11-C12 178°	0.07
3	C2-C3-C4-C5 169°; C4-C5-C6-O7 8°; C5-C6-C8-C9 -67°; C6-C8-C9-O10 7°; C8-C9-O11-C12 180°	0.31
4	C2-C3-C4-C5 -161°; C4-C5-C6-O7 -13°; C5-C6-C8-C9 69°; C6-C8-C9-O10 -8°; C8-C9-O11-C12 -180°	0.32
5	C2-C3-C4-C5 178°; C4-C5-C6-O7 2°; C5-C6-C8-C9 -68°; C6-C8-C9-O10 10°; C8-C9-O11-C12 -179°	0.33